## Bond dissociation enthalpies of COC(C)=NCC(F)(F)F (computed, gas phase, 298.15 K, machine-learned potential, ±0.5 kcal/mol)

bond	radicals formed	bond dissociation enthalpy (kcal/mol)
C-O	methyl radical ([CH3]) + CC([O])=NCC(F)(F)F	74.3
C-O	methoxy radical (C[O]) + C[C]=NCC(F)(F)F	97.7
C-C	CO[C]=NCC(F)(F)F + methyl radical ([CH3])	96.1
C-N	COC(C)=[N] + [CH2]C(F)(F)F	82.1
C-C	[CH2]N=C(C)OC + F[C](F)F	89.3
C-F	COC(C)=NC[C](F)F + fluorine atom ([F])	128.0
C-H	[CH2]OC(C)=NCC(F)(F)F + hydrogen atom ([H])	99.8
C-H	[CH2]C(=NCC(F)(F)F)OC + hydrogen atom ([H])	96.0
C-H	COC(C)=N[CH]C(F)(F)F + hydrogen atom ([H])	90.0